Conformers of C=C[C@](C)(C1CCCC1)[C@]12CC[C@@H](OCC)C[C@@H]1NCSC2 (computed, isolated molecules, atoms numbered as in the SMILES, hydrogens last, ±0.4 kJ/mol):

| conformer | shape | relative energy (kJ/mol) |
| --- | --- | --- |
| 1 | C1-C2-C3-C4 -5°; C2-C3-C5-C6 -59°; C2-C3-C10-C11 31°; C12-C13-O14-C15 -80°; C13-O14-C15-C16 -180°; C3 on C10 axial; C22 on C10 equatorial; O14 on C13 axial; N19 on C18 equatorial; C3 on C10 axial; C11 on C10 equatorial; C17 on C18 equatorial | 0.00 |
| 2 | C1-C2-C3-C4 -11°; C2-C3-C5-C6 174°; C2-C3-C10-C11 83°; C12-C13-O14-C15 -80°; C13-O14-C15-C16 -180°; C3 on C10 axial; C22 on C10 equatorial; O14 on C13 axial; N19 on C18 equatorial; C3 on C10 axial; C11 on C10 equatorial; C17 on C18 equatorial | 9.91 |
| 3 | C1-C2-C3-C4 -8°; C2-C3-C5-C6 39°; C2-C3-C10-C11 38°; C12-C13-O14-C15 -85°; C13-O14-C15-C16 -84°; C3 on C10 axial; C22 on C10 equatorial; O14 on C13 axial; N19 on C18 equatorial; C3 on C10 axial; C11 on C10 equatorial; C17 on C18 equatorial | 10.84 |
| 4 | C1-C2-C3-C4 -12°; C2-C3-C5-C6 55°; C2-C3-C10-C11 82°; C12-C13-O14-C15 -162°; C13-O14-C15-C16 177°; C3 on C10 axial; C22 on C10 equatorial; O14 on C13 axial; N19 on C18 equatorial; C3 on C10 axial; C11 on C10 equatorial; C17 on C18 equatorial | 11.13 |
| 5 | C1-C2-C3-C4 -6°; C2-C3-C5-C6 178°; C2-C3-C10-C11 72°; C12-C13-O14-C15 -159°; C13-O14-C15-C16 -179° | 27.59 |